Relaxed molecules: calculated positions (Å); atoms in no particular order

C1: at (0.874, -2.376, 3.577)
C2: at (0.217, 0.844, 1.670)
C3: at (0.048, -0.378, 2.461)
H4: at (-1.623, 1.612, -3.098)
H5: at (-1.284, -0.101, -4.841)
C6: at (0.887, -1.254, -2.514)
C7: at (-0.725, -0.157, -3.917)
H8: at (-0.964, -0.639, 2.755)
H9: at (-1.188, 2.511, -1.014)
C10: at (-0.700, 2.025, 1.911)
C11: at (-0.916, 0.809, -2.933)
H12: at (0.329, -1.943, -4.472)
C13: at (0.179, -1.191, -3.711)
H14: at (2.073, -0.937, 2.535)
H15: at (0.624, -4.282, 4.784)
H16: at (-1.452, 1.918, 2.677)
C17: at (1.058, -1.184, 2.821)
H18: at (-1.692, 0.554, 0.614)
H19: at (-0.261, 3.008, 1.832)
C20: at (0.746, -3.393, 4.219)
H21: at (1.239, -0.356, -0.603)
C22: at (-0.842, 1.223, 0.657)
H23: at (1.236, 1.087, 1.399)
H24: at (0.490, 2.387, -0.525)
C25: at (0.693, -0.289, -1.534)
C26: at (-0.210, 0.759, -1.733)
H27: at (1.589, -2.059, -2.343)
C28: at (-0.426, 1.807, -0.669)

Bonds of each atom but hydrogen, with their lengths:
C1: C17 1.423, C20 1.209
C2: C3 1.465, C10 1.515, C22 1.514, H23 1.082
C3: C2 1.465, H8 1.086, C17 1.341
C6: C13 1.392, C25 1.389, H27 1.082
C7: H5 1.081, C11 1.392, C13 1.389
C10: C2 1.515, H16 1.079, H19 1.079, C22 1.495
C11: H4 1.083, C7 1.392, C26 1.393
C13: C6 1.392, C7 1.389, H12 1.080
C17: C1 1.423, C3 1.341, H14 1.083
C20: C1 1.209, H15 1.060
C22: C2 1.514, C10 1.495, H18 1.083, C28 1.507
C25: C6 1.389, H21 1.081, C26 1.398
C26: C11 1.393, C25 1.398, C28 1.509
C28: H9 1.093, C22 1.507, H24 1.094, C26 1.509

Double bond: C3=C17
Triple bond: C1#C20
Aromatic bonds: C6:C13, C6:C25, C7:C11, C7:C13, C11:C26, C25:C26

C17=C3 E: C1 and C2 on opposite sides

SMILES: C#C/C=C/[C@@H]1C[C@H]1Cc1ccccc1

Atoms in the order of the SMILES: C20, C1, C17, C3, C2, C10, C22, C28, C26, C11, C7, C13, C6, C25


S1: at (-0.465, 0.755, 2.328)
C2: at (0.729, -0.235, -1.780)
H3: at (-0.236, 3.048, 2.183)
H4: at (1.121, -1.358, -3.567)
H5: at (-2.672, 0.031, 1.563)
C6: at (0.928, -0.952, 0.617)
C7: at (-0.436, -0.457, 1.017)
O8: at (-1.781, 0.731, 2.923)
H9: at (0.502, 0.297, -3.836)
H10: at (-1.164, 2.386, 0.798)
H11: at (-0.572, -0.999, -3.263)
O12: at (0.687, 0.560, 3.152)
H13: at (0.615, 2.212, 0.837)
N14: at (-1.465, -0.869, 0.375)
C15: at (0.967, -1.393, -0.833)
H16: at (1.649, -0.153, 0.779)
H17: at (1.949, -1.812, -1.072)
O18: at (-2.719, -0.444, 0.709)
H19: at (0.234, -2.172, -1.037)
C20: at (-0.291, 2.260, 1.434)
C21: at (0.438, -0.588, -3.211)
H22: at (1.216, -1.767, 1.281)
O23: at (0.769, 0.914, -1.395)

Bonds of each atom but hydrogen, with their lengths:
S1: C7 1.786, O8 1.444, O12 1.430, C20 1.759
C2: C15 1.515, C21 1.502, O23 1.212
C6: C7 1.505, C15 1.516, H16 1.088, H22 1.090
C7: S1 1.786, C6 1.505, N14 1.281
O8: S1 1.444
O12: S1 1.430
N14: C7 1.281, O18 1.366
C15: C2 1.515, C6 1.516, H17 1.094, H19 1.089
O18: H5 0.978, N14 1.366
C20: S1 1.759, H3 1.089, H10 1.087, H13 1.086
C21: C2 1.502, H4 1.089, H9 1.085, H11 1.092
O23: C2 1.212

Double bonds: S1=O8, S1=O12, C2=O23, C7=N14

C7=N14 Z: S1 and O18 on the same side

SMILES: CC(=O)CC/C(=N/O)S(C)(=O)=O

Atoms in the order of the SMILES: C21, C2, O23, C15, C6, C7, N14, O18, S1, C20, O8, O12


C1: at (-0.133, -1.355, -0.767)
C2: at (0.027, -1.358, -2.148)
C3: at (-0.768, -0.217, 1.385)
H4: at (-1.598, 0.428, 1.680)
H5: at (1.037, 0.548, 3.909)
H6: at (0.116, -2.239, -0.194)
C7: at (1.587, 0.625, 1.555)
Br8: at (3.047, 1.193, 2.607)
C9: at (-0.295, -0.225, -2.889)
H10: at (-0.178, -0.227, -3.963)
C11: at (-0.932, 0.906, -0.859)
H12: at (-1.305, 1.789, -0.357)
H13: at (-1.029, 1.790, -2.810)
C14: at (0.445, 0.249, 2.134)
O15: at (0.233, 0.238, 3.470)
H16: at (-1.010, -1.218, 1.749)
H17: at (0.396, -2.244, -2.645)
C18: at (-0.614, -0.225, -0.109)
C19: at (-0.775, 0.908, -2.241)
H20: at (1.749, 0.632, 0.493)

Bonds of each atom but hydrogen, with their lengths:
C1: C2 1.390, H6 1.082, C18 1.393
C2: C1 1.390, C9 1.392, H17 1.081
C3: H4 1.092, C14 1.500, H16 1.092, C18 1.502
C7: Br8 1.887, C14 1.334, H20 1.074
Br8: C7 1.887
C9: C2 1.392, H10 1.080, C19 1.391
C11: H12 1.082, C18 1.394, C19 1.391
C14: C3 1.500, C7 1.334, O15 1.353
O15: H5 0.967, C14 1.353
C18: C1 1.393, C3 1.502, C11 1.394
C19: C9 1.391, C11 1.391, H13 1.080

Double bond: C7=C14
Aromatic bonds: C1:C2, C1:C18, C2:C9, C9:C19, C11:C18, C11:C19

C14=C7 Z: O15 and Br8 on the same side

SMILES: O/C(=C\Br)Cc1ccccc1

Atoms in the order of the SMILES: O15, C14, C7, Br8, C3, C18, C1, C2, C9, C19, C11


C1: at (1.163, -2.003, -0.397)
H2: at (-0.920, -2.234, -0.849)
H3: at (-0.381, 3.370, 3.565)
C4: at (0.064, 2.892, 0.243)
H5: at (1.004, -1.497, -3.130)
C6: at (1.063, -1.317, 0.743)
H7: at (-0.065, 4.652, 1.471)
H8: at (-0.386, -3.929, -2.388)
C9: at (-0.265, 2.852, 2.623)
H10: at (-1.066, -1.061, 0.795)
H11: at (-0.887, -0.091, -3.821)
C12: at (-0.941, -0.712, -2.939)
H13: at (-0.293, -1.113, 2.368)
C14: at (-0.144, 0.772, 1.390)
H15: at (-1.860, -0.685, -2.367)
C16: at (-0.183, -0.739, 1.348)
H17: at (-0.432, 0.904, 3.509)
C18: at (-0.293, 1.461, 2.591)
H19: at (1.975, -1.125, 1.298)
C20: at (0.051, -2.350, -1.338)
H21: at (2.139, -2.349, -0.721)
H22: at (0.206, 3.445, -0.675)
C23: at (0.083, -1.474, -2.557)
C24: at (-0.088, 3.572, 1.449)
C25: at (0.039, 1.504, 0.215)
O26: at (0.252, -3.716, -1.704)
H27: at (0.166, 0.978, -0.723)

Bonds of each atom but hydrogen, with their lengths:
C1: C6 1.334, C20 1.497, H21 1.085
C4: H22 1.081, C24 1.393, C25 1.389
C6: C1 1.334, C16 1.501, H19 1.085
C9: H3 1.081, C18 1.392, C24 1.389
C12: H11 1.080, H15 1.083, C23 1.332
C14: C16 1.512, C18 1.393, C25 1.396
C16: C6 1.501, H10 1.090, H13 1.092, C14 1.512
C18: C9 1.392, C14 1.393, H17 1.083
C20: C1 1.497, H2 1.093, C23 1.501, O26 1.428
C23: H5 1.085, C12 1.332, C20 1.501
C24: C4 1.393, H7 1.080, C9 1.389
C25: C4 1.389, C14 1.396, H27 1.083
O26: H8 0.959, C20 1.428

Double bonds: C1=C6, C12=C23
Aromatic bonds: C4:C24, C4:C25, C9:C18, C9:C24, C14:C18, C14:C25

C20 [C@@H]: H2, O26, C1 clockwise seen from C23
C1=C6 Z: C20 and C16 on the same side

SMILES: C=C[C@@H](O)/C=C\Cc1ccccc1

Atoms in the order of the SMILES: C12, C23, C20, O26, C1, C6, C16, C14, C25, C4, C24, C9, C18


C1: at (2.285, 0.370, 3.738)
C2: at (-1.760, -0.758, -4.069)
H3: at (-0.580, 1.493, -3.097)
H4: at (-2.071, 0.166, -4.553)
H5: at (0.352, 2.359, 1.855)
H6: at (-0.953, -2.027, 0.343)
C7: at (-0.267, -0.034, -0.079)
C8: at (-1.354, -1.478, -1.686)
H9: at (-1.817, -2.427, -1.923)
H10: at (-0.022, -1.455, 2.721)
C11: at (-0.170, 0.947, -1.066)
C12: at (-0.867, -1.254, -0.409)
C13: at (3.381, 0.125, 4.182)
C14: at (0.246, 0.221, 1.258)
C15: at (-1.258, -0.498, -2.677)
H16: at (4.345, -0.089, 4.570)
C17: at (-0.661, 0.716, -2.346)
H18: at (0.335, 1.106, 3.950)
C19: at (0.968, 0.651, 3.186)
H20: at (-2.606, -1.443, -4.059)
C21: at (0.939, 1.442, 1.830)
C22: at (0.294, -0.469, 2.413)
H23: at (0.291, 1.896, -0.828)
H24: at (1.930, 1.647, 1.428)
H25: at (-0.978, -1.208, -4.684)

Bonds of each atom but hydrogen, with their lengths:
C1: C13 1.208, C19 1.455
C2: H4 1.088, C15 1.502, H20 1.089, H25 1.092
C7: C11 1.395, C12 1.399, C14 1.455
C8: H9 1.082, C12 1.385, C15 1.397
C11: C7 1.395, C17 1.390, H23 1.082
C12: H6 1.082, C7 1.399, C8 1.385
C13: C1 1.208, H16 1.061
C14: C7 1.455, C21 1.516, C22 1.346
C15: C2 1.502, C8 1.397, C17 1.393
C17: H3 1.084, C11 1.390, C15 1.393
C19: C1 1.455, H18 1.092, C21 1.570, C22 1.519
C21: H5 1.089, C14 1.516, C19 1.570, H24 1.089
C22: H10 1.080, C14 1.346, C19 1.519

Double bond: C14=C22
Triple bond: C1#C13
Aromatic bonds: C7:C11, C7:C12, C8:C12, C8:C15, C11:C17, C15:C17

SMILES: C#C[C@@H]1C=C(c2ccc(C)cc2)C1

Atoms in the order of the SMILES: C13, C1, C19, C22, C14, C7, C12, C8, C15, C2, C17, C11, C21


H1: at (0.699, 0.017, 3.785)
C2: at (0.816, -0.833, -0.977)
C3: at (-1.442, -0.088, 3.762)
N4: at (-2.593, -0.026, 3.087)
C5: at (-0.949, -0.150, -2.559)
H6: at (1.664, 1.622, -2.275)
H7: at (-1.309, 0.624, 0.043)
H8: at (0.920, 1.192, -3.819)
H9: at (2.635, 0.170, -0.320)
C10: at (1.334, 0.789, -2.897)
C11: at (-0.194, 0.078, 3.179)
C12: at (0.324, -0.045, -2.171)
C13: at (1.611, -0.006, -0.012)
H14: at (-1.523, -0.279, 4.824)
H15: at (1.256, -2.381, -2.070)
H16: at (2.217, 0.195, -3.138)
H17: at (1.956, 0.977, 1.782)
H18: at (-0.041, -1.282, -0.470)
C19: at (-1.303, 0.394, 1.098)
C20: at (-0.103, 0.306, 1.804)
H21: at (-1.653, -0.762, -2.010)
C22: at (1.218, 0.462, 1.179)
H23: at (-3.442, 0.287, 1.243)
H24: at (-1.318, 0.376, -3.429)
C25: at (-2.503, 0.220, 1.778)
O26: at (1.718, -1.856, -1.413)

Bonds of each atom but hydrogen, with their lengths:
C2: C12 1.513, C13 1.499, H18 1.092, O26 1.432
C3: N4 1.336, C11 1.387, H14 1.082
N4: C3 1.336, C25 1.335
C5: C12 1.335, H21 1.082, H24 1.082
C10: H6 1.091, H8 1.088, C12 1.498, H16 1.091
C11: H1 1.081, C3 1.387, C20 1.397
C12: C2 1.513, C5 1.335, C10 1.498
C13: C2 1.499, H9 1.084, C22 1.339
C19: H7 1.080, C20 1.395, C25 1.390
C20: C11 1.397, C19 1.395, C22 1.470
C22: C13 1.339, H17 1.083, C20 1.470
C25: N4 1.335, C19 1.390, H23 1.083
O26: C2 1.432, H15 0.960

Double bonds: C5=C12, C13=C22
Aromatic bonds: C3:N4, C3:C11, N4:C25, C11:C20, C19:C20, C19:C25

C2 [C@@H]: H18, O26, C13 clockwise seen from C12
C13=C22 Z: C2 and C20 on the same side

SMILES: C=C(C)[C@@H](O)/C=C\c1ccncc1

Atoms in the order of the SMILES: C5, C12, C10, C2, O26, C13, C22, C20, C11, C3, N4, C25, C19


C1: at (-2.139, -0.428, -2.670)
C2: at (-0.521, 1.827, 2.157)
C3: at (1.914, 0.746, 0.534)
H4: at (-0.443, 2.113, 1.107)
H5: at (-1.240, -0.120, 0.175)
O6: at (1.072, 0.732, -0.618)
H7: at (-0.674, 0.591, -3.754)
H8: at (0.173, 2.420, 2.751)
C9: at (2.231, -1.132, 2.087)
C10: at (0.284, -0.684, -2.329)
H11: at (3.204, -1.316, 1.645)
H12: at (-1.103, -1.698, 0.972)
C13: at (1.432, -0.159, 1.633)
C14: at (-3.204, -0.990, -2.610)
H15: at (2.935, 0.474, 0.245)
H16: at (1.934, -1.762, 2.915)
H17: at (0.405, -1.614, -2.865)
H18: at (1.921, -1.113, -1.060)
H19: at (-2.350, -0.564, 1.488)
C20: at (1.134, -0.423, -1.337)
H21: at (-4.144, -1.479, -2.557)
C22: at (-0.834, 0.234, -2.735)
H23: at (1.919, 1.785, 0.861)
H24: at (-0.839, 1.111, -2.089)
H25: at (-1.530, 2.051, 2.505)
P26: at (-0.212, 0.036, 2.423)
C27: at (-1.325, -0.643, 1.125)

Bonds of each atom but hydrogen, with their lengths:
C1: C14 1.206, C22 1.465
C2: H4 1.091, H8 1.089, H25 1.091, P26 1.837
C3: O6 1.427, C13 1.503, H15 1.095, H23 1.089
O6: C3 1.427, C20 1.362
C9: H11 1.084, C13 1.338, H16 1.082
C10: H17 1.080, C20 1.332, C22 1.502
C13: C3 1.503, C9 1.338, P26 1.834
C14: C1 1.206, H21 1.061
C20: O6 1.362, C10 1.332, H18 1.083
C22: C1 1.465, H7 1.092, C10 1.502, H24 1.089
P26: C2 1.837, C13 1.834, C27 1.840
C27: H5 1.088, H12 1.089, H19 1.090, P26 1.840

Double bonds: C9=C13, C10=C20
Triple bond: C1#C14

C10=C20 Z: C22 and O6 on the same side

SMILES: C#CC/C=C\OCC(=C)P(C)C

Atoms in the order of the SMILES: C14, C1, C22, C10, C20, O6, C3, C13, C9, P26, C2, C27